## Geometry of COC(=O)c1ccc2nc(OC(C)=O)[nH]c2c1, C11H10N2O4 (calculated, gas phase, Å, at the energy minimum)

27
COC(=O)c1ccc2nc(OC(C)=O)[nH]c2c1
C -2.6043 -2.2073 0.3609
O 2.7756 2.4940 -0.5662
H 1.2778 -1.1285 2.7415
C 1.8796 1.5435 -0.1920
C -0.5264 -1.6727 1.6946
H -4.0817 -4.5430 1.9944
H 3.7981 4.8366 -0.9622
C 0.9744 0.0139 0.9407
C -1.3535 -1.4400 0.5794
C -1.0342 -0.4786 -0.3744
H -1.6874 -0.3209 -1.2202
H -0.8177 -2.4304 2.4051
C 0.6400 -0.9528 1.8880
C 2.6216 3.2346 -1.7013
O -2.8341 -3.1115 1.3269
N 2.0705 0.8614 0.8950
N 0.7525 1.2367 -0.8887
O 1.7004 3.1207 -2.4635
C 3.7628 4.1887 -1.8352
H 0.4804 1.6807 -1.7483
O -3.3452 -2.0485 -0.5802
C -4.0323 -3.8716 1.1450
H -3.9872 -4.4304 0.2140
H 3.6346 4.7743 -2.7376
H 4.6974 3.6333 -1.8711
H -4.8970 -3.2139 1.1223
C 0.1354 0.2316 -0.1668

Rotational constants (GHz): 1.681, 0.189, 0.171